Computed conformers (isolated molecules, atoms numbered as in the SMILES, hydrogens last, ±0.4 kJ/mol)

CN(C)C/N=C/c1ccc([N+](=O)[O-])cc1

conformer: shape | ΔE (kJ/mol)
1: C1-N2-C4-N5 -62°; N2-C4-N5-C6 127°; N5-C6-C7-C8 0°; C9-C10-N11-O12 180° | 0.00
2: C1-N2-C4-N5 67°; N2-C4-N5-C6 129°; N5-C6-C7-C8 -179°; C9-C10-N11-O12 -179° | 5.95
3: C1-N2-C4-N5 64°; N2-C4-N5-C6 68°; N5-C6-C7-C8 -1°; C9-C10-N11-O12 180° | 9.82

CN(C)C/N=C\c1ccc([N+](=O)[O-])cc1

1: C1-N2-C4-N5 62°; N2-C4-N5-C6 95°; N5-C6-C7-C8 141°; C9-C10-N11-O12 180° | 0.00
2: C1-N2-C4-N5 -63°; N2-C4-N5-C6 147°; N5-C6-C7-C8 40°; C9-C10-N11-O12 -1° | 0.08
3: C1-N2-C4-N5 173°; N2-C4-N5-C6 -147°; N5-C6-C7-C8 141°; C9-C10-N11-O12 179° | 4.20
4: C1-N2-C4-N5 175°; N2-C4-N5-C6 157°; N5-C6-C7-C8 -146°; C9-C10-N11-O12 -179° | 6.82
5: C1-N2-C4-N5 -64°; N2-C4-N5-C6 155°; N5-C6-C7-C8 39°; C9-C10-N11-O12 1° | 6.91

C/N=C\B(O)O

1: N2-C3-B4-O5 21°; C3-B4-O5-H11 178°; C3-B4-O6-H12 2° | 0.00
2: N2-C3-B4-O5 53°; C3-B4-O5-H11 -2°; C3-B4-O6-H12 -177° | 0.31
3: N2-C3-B4-O5 -175°; C3-B4-O5-H11 -179°; C3-B4-O6-H12 0° | 3.04